Conformers, calculated (isolated molecules, atoms numbered as in the SMILES, hydrogens last, ±0.4 kJ/mol):

C[C@H]1C[C@H](NO)CO1

conformer: shape, energy above the lowest (kJ/mol)
1: C3-C4-N5-O6 176°; C4-N5-O6-H17 127°, 0.0
2: C3-C4-N5-O6 55°; C4-N5-O6-H17 125°, 3.1
3: C3-C4-N5-O6 -169°; C4-N5-O6-H17 -124°, 3.4
4: C3-C4-N5-O6 -64°; C4-N5-O6-H17 126°, 4.0

19
C[C@H]1C[C@H](NO)CO1 conformer 1, 0.0 kJ/mol
C -0.761 -2.303 1.110
C -0.362 -0.891 0.770
C 0.579 -0.740 -0.419
C 0.311 0.693 -0.888
N 1.354 1.564 -0.353
O 1.119 2.875 -0.904
C -1.044 1.028 -0.240
O -1.517 -0.166 0.366
H -1.484 -2.309 1.923
H 0.111 -2.879 1.418
H -1.210 -2.783 0.241
H 0.083 -0.399 1.645
H 0.299 -1.453 -1.195
H 1.625 -0.900 -0.157
H 0.263 0.774 -1.975
H 2.231 1.291 -0.785
H 1.092 3.431 -0.122
H -0.891 1.804 0.516
H -1.795 1.363 -0.950

19
C[C@H]1C[C@H](NO)CO1 conformer 2, 3.1 kJ/mol
C -1.137 2.138 0.649
C -0.195 0.966 0.512
C -0.849 -0.335 0.065
C 0.276 -1.032 -0.695
N 1.259 -1.701 0.155
O 0.552 -2.617 1.013
C 0.956 0.151 -1.366
O 0.795 1.262 -0.486
H -0.586 3.042 0.898
H -1.669 2.303 -0.287
H -1.864 1.947 1.438
H 0.326 0.813 1.464
H -1.224 -0.933 0.891
H -1.674 -0.122 -0.618
H -0.090 -1.763 -1.413
H 1.631 -1.013 0.805
H 0.990 -3.449 0.828
H 0.485 0.368 -2.327
H 2.020 -0.022 -1.525

19
C[C@H]1C[C@H](NO)CO1 conformer 3, 3.4 kJ/mol
C -0.706 1.854 1.794
C -0.527 0.620 0.949
C -0.161 0.875 -0.511
C 0.618 -0.384 -0.913
N -0.173 -1.168 -1.855
O 0.479 -2.447 -1.989
C 0.876 -1.083 0.439
O 0.573 -0.131 1.446
H 0.198 2.460 1.756
H -0.903 1.586 2.830
H -1.541 2.448 1.423
H -1.431 -0.005 0.998
H 0.475 1.756 -0.575
H -1.029 1.033 -1.151
H 1.551 -0.139 -1.414
H -1.049 -1.409 -1.396
H 0.630 -2.503 -2.935
H 0.216 -1.955 0.526
H 1.902 -1.408 0.580

19
C[C@H]1C[C@H](NO)CO1 conformer 4, 4.0 kJ/mol
C -0.629 -1.127 -2.203
C -0.328 -0.213 -1.044
C -0.312 -0.877 0.329
C 0.652 -0.006 1.143
N -0.028 0.738 2.201
O -0.954 1.652 1.580
C 1.334 0.865 0.064
O 0.999 0.291 -1.187
H -0.565 -0.586 -3.144
H 0.086 -1.949 -2.224
H -1.633 -1.538 -2.107
H -1.026 0.632 -1.028
H -1.294 -0.924 0.794
H 0.078 -1.890 0.234
H 1.383 -0.618 1.672
H 0.650 1.358 2.635
H -1.781 1.426 2.009
H 2.418 0.878 0.145
H 0.952 1.887 0.131

C[C@H]1C[C@@H](NO)CO1

1: C3-C4-N5-O6 172°; C4-N5-O6-H17 125°, 0.0
2: C3-C4-N5-O6 -55°; C4-N5-O6-H17 -124°, 3.0
3: C3-C4-N5-O6 -73°; C4-N5-O6-H17 126°, 6.6
4: C3-C4-N5-O6 -77°; C4-N5-O6-H17 127°, 9.2

19
C[C@H]1C[C@@H](NO)CO1 conformer 1, 0.0 kJ/mol
C -2.044 -0.981 1.084
C -0.893 -0.011 1.010
C 0.485 -0.643 0.757
C 1.159 0.308 -0.245
N 1.293 -0.403 -1.515
O 1.742 0.550 -2.498
C 0.170 1.472 -0.311
O -1.095 0.867 -0.095
H -1.920 -1.652 1.933
H -2.985 -0.448 1.197
H -2.087 -1.576 0.173
H -0.852 0.595 1.924
H 1.061 -0.751 1.673
H 0.382 -1.633 0.309
H 2.154 0.625 0.059
H 0.350 -0.628 -1.826
H 2.536 0.134 -2.838
H 0.381 2.201 0.481
H 0.162 1.972 -1.274

19
C[C@H]1C[C@@H](NO)CO1 conformer 2, 3.0 kJ/mol
C -0.799 1.524 1.658
C -0.187 0.199 1.282
C -0.836 -0.502 0.075
C 0.358 -0.955 -0.787
N 0.597 -0.124 -1.965
O -0.626 -0.064 -2.722
C 1.534 -0.739 0.157
O 1.175 0.411 0.904
H -0.249 1.986 2.475
H -1.833 1.384 1.970
H -0.784 2.197 0.801
H -0.196 -0.477 2.146
H -1.451 -1.343 0.388
H -1.468 0.177 -0.495
H 0.271 -1.986 -1.123
H 0.714 0.830 -1.635
H -0.347 -0.377 -3.584
H 2.469 -0.539 -0.361
H 1.659 -1.604 0.817

19
C[C@H]1C[C@@H](NO)CO1 conformer 3, 6.6 kJ/mol
C -1.251 -0.950 2.021
C -0.067 -0.750 1.112
C -0.392 -0.655 -0.377
C 0.714 0.248 -0.935
N 0.151 1.384 -1.659
O -0.373 0.873 -2.899
C 1.418 0.762 0.330
O 0.542 0.503 1.410
H -1.739 -1.899 1.802
H -1.970 -0.144 1.875
H -0.939 -0.954 3.064
H 0.672 -1.546 1.277
H -0.435 -1.627 -0.862
H -1.352 -0.154 -0.508
H 1.402 -0.310 -1.575
H 0.925 1.966 -1.966
H -1.279 1.188 -2.889
H 1.611 1.834 0.301
H 2.364 0.232 0.476

19
C[C@H]1C[C@@H](NO)CO1 conformer 4, 9.2 kJ/mol
C 1.512 -1.209 1.000
C 0.095 -1.290 0.476
C -0.769 -0.062 0.806
C -0.866 0.693 -0.513
N 0.284 1.578 -0.686
O 0.066 2.726 0.154
C -0.760 -0.444 -1.515
O 0.148 -1.372 -0.956
H 1.978 -0.291 0.648
H 2.094 -2.057 0.646
H 1.513 -1.218 2.091
H -0.384 -2.200 0.848
H -0.335 0.557 1.588
H -1.765 -0.363 1.128
H -1.804 1.246 -0.608
H 0.234 1.967 -1.623
H 0.876 2.771 0.665
H -1.746 -0.898 -1.662
H -0.371 -0.135 -2.486

[SiH3]C/N=C\Cl

1: Si1-C2-N3-C4 -96°, 0.0
2: Si1-C2-N3-C4 -179°, 10.7

11
[SiH3]C/N=C\Cl conformer 1, 0.0 kJ/mol
Si 0.550 0.401 1.451
C 0.539 -0.664 -0.107
N 0.258 0.168 -1.255
C -0.896 0.281 -1.725
Cl -2.338 -0.540 -1.131
H 1.594 1.434 1.340
H -0.767 1.043 1.610
H 0.831 -0.466 2.611
H -0.184 -1.476 0.012
H 1.531 -1.096 -0.234
H -1.118 0.915 -2.571

11
[SiH3]C/N=C\Cl conformer 2, 10.7 kJ/mol
Si 0.685 -0.975 -1.418
C -0.015 0.354 -0.289
N -0.224 -0.201 1.048
C -0.703 0.505 1.961
Cl -1.180 2.190 1.804
H 1.974 -1.450 -0.885
H -0.260 -2.103 -1.506
H 0.892 -0.404 -2.763
H -0.959 0.745 -0.681
H 0.663 1.210 -0.231
H -0.872 0.129 2.961

NC(=O)[C@H]1C=COC1

1: H9-N1-C2-O3 179°; N1-C2-C4-C5 -21°, 0.0
2: H9-N1-C2-O3 6°; N1-C2-C4-C5 83°, 4.4
3: H9-N1-C2-O3 168°; N1-C2-C4-C5 68°, 4.5

15
NC(=O)[C@H]1C=COC1 conformer 1, 0.0 kJ/mol
N 0.076 1.506 1.323
C -0.948 0.689 0.979
O -1.950 0.558 1.656
C -0.750 -0.121 -0.298
C 0.285 0.407 -1.258
C 1.357 -0.385 -1.198
O 1.240 -1.453 -0.365
C -0.151 -1.507 0.021
H 0.892 1.577 0.746
H 0.016 2.013 2.187
H -1.740 -0.229 -0.735
H 0.194 1.298 -1.854
H 2.308 -0.300 -1.698
H -0.202 -1.772 1.073
H -0.628 -2.281 -0.579

15
NC(=O)[C@H]1C=COC1 conformer 2, 4.4 kJ/mol
N -0.455 -1.143 2.060
C 0.250 -1.034 0.903
O 1.323 -1.577 0.740
C -0.420 -0.161 -0.153
C -0.134 1.305 0.083
C 0.467 1.797 -0.998
O 0.657 0.920 -2.013
C 0.188 -0.368 -1.549
H -0.028 -1.613 2.837
H -1.308 -0.638 2.203
H -1.494 -0.365 -0.138
H -0.373 1.853 0.978
H 0.819 2.797 -1.188
H -0.534 -0.733 -2.274
H 1.042 -1.039 -1.491

15
NC(=O)[C@H]1C=COC1 conformer 3, 4.5 kJ/mol
N 1.114 -0.704 -1.950
C -0.063 -0.360 -1.357
O -1.025 0.015 -1.995
C -0.072 -0.525 0.162
C 0.851 0.456 0.847
C 0.106 1.308 1.551
O -1.227 1.072 1.531
C -1.425 -0.150 0.781
H 1.941 -0.845 -1.403
H 1.218 -0.496 -2.926
H 0.194 -1.562 0.381
H 1.922 0.496 0.750
H 0.410 2.163 2.132
H -2.171 0.039 0.015
H -1.775 -0.907 1.480

CC(C)(C)[C@@H]1CC[C@H](c2ccc(F)cc2)CC1

1: C1-C2-C5-C6 -57°; C7-C8-C9-C10 -179°; C2 on C5 equatorial; C9 on C8 axial, 0.0
2: C1-C2-C5-C6 64°; C7-C8-C9-C10 -63°; C2 on C5 equatorial; C9 on C8 axial, 5.7
3: C1-C2-C5-C6 -167°; C7-C8-C9-C10 -61°, 12.3
4: C1-C2-C5-C6 -167°; C7-C8-C9-C10 -46°, 15.4

CC(C)(C)[C@@H]1CC[C@@H](c2ccc(F)cc2)CC1

1: C1-C2-C5-C6 -176°; C7-C8-C9-C10 -119°; C2 on C5 equatorial; C9 on C8 equatorial, 0.0
2: C1-C2-C5-C6 -48°; C7-C8-C9-C10 55°, 26.8
3: C1-C2-C5-C6 -166°; C7-C8-C9-C10 -114°, 26.9
4: C1-C2-C5-C6 -75°; C7-C8-C9-C10 0°; C2 on C5 axial; C9 on C8 axial, 31.0